Electron affinities of radicals, computed (isolated molecules, 298.15 K, ±3 kJ/mol)

radical: anion, electron affinity (kJ/mol)
- [C]#Cc1cc(C)co1: [C-]#Cc1cc(C)co1, 291
- [C]#Cc1cc(C=NOC(O)c2ccccc2)ns1: [C-]#Cc1cc(C=NOC(O)c2ccccc2)ns1, 372
- [C]#Cc1cc(C=O)c(CCC(C)c2ncns2)c2c[nH]nc12: [C-]#Cc1cc(C=O)c(CCC(C)c2ncns2)c2c[nH]nc12, 320
- C#Cc1cc(C=O)c(CCC(C)c2ncns2)c2c1=N[N]C=2: C#Cc1cc(C=O)c(CCC(C)c2ncns2)c2c[n-]nc12, 344
- C#Cc1cc(CC(Br)C2([O])CCNCN2)cc(C(F)F)c1C: C#Cc1cc(CC(Br)C2([O-])CCNCN2)cc(C(F)F)c1C, 280
- C#Cc1cc(CC(Br)C2(O)CC[N]CN2)cc(C(F)F)c1C: C#Cc1cc(CC(Br)C2(O)CC[N-]CN2)cc(C(F)F)c1C, 144
- C#Cc1cc(CC(Br)C2(O)CCNC[N]2)cc(C(F)F)c1C: C#Cc1cc(CC(Br)C2(O)CCNC[N-]2)cc(C(F)F)c1C, 214
- [C]#Cc1cc(CCCc2nccnn2)ccn1: [C-]#Cc1cc(CCCc2nccnn2)ccn1, 345
- [C]#Cc1cc(CN)c(O)c(C(N)N(C)c2cccn2C=C)c1: [C-]#Cc1cc(CN)c(O)c(C(N)N(C)c2cccn2C=C)c1, 296
- C#Cc1cc(CN)c([O])c(C(N)N(C)c2cccn2C=C)c1: C#Cc1cc(CN)c([O-])c(C(N)N(C)c2cccn2C=C)c1, 272
- [C]#Cc1cc(CN)cc(SCc2nc[nH]n2)c1N: [C-]#Cc1cc(CN)cc(SCc2nc[nH]n2)c1N, 323
- C#Cc1cc(CN)cc(SCC2=N[N]C=N2)c1N: C#Cc1cc(CN)cc(SCc2nc[n-]n2)c1N, 354
- C#Cc1cc(CN)cc(SCc2nc[nH]n2)c1[NH]: C#Cc1cc(CN)cc(SCc2nc[nH]n2)c1[NH-], 217
- [C]#Cc1cc(Cl)c2c(c1C(F)(F)F)COCC2C: [C-]#Cc1cc(Cl)c2c(c1C(F)(F)F)COCC2C, 353
- [C]#Cc1cc(Cl)cnn1: [C-]#Cc1cc(Cl)cnn1, 370
- [C]#Cc1cc(F)c(CC)c(C(=O)N(C)C=C)c1C(=C)S(N)(=O)=O: [C-]#Cc1cc(F)c(CC)c(C(=O)N(C)C=C)c1C(=C)S(N)(=O)=O, 409
- C#Cc1cc(F)c(CC)c(C(=O)N(C)C=C)c1C(=C)S([NH])(=O)=O: C#Cc1cc(F)c(CC)c(C(=O)N(C)C=C)c1C(=C)S([NH-])(=O)=O, 342
- [C]#Cc1cc(NN)ns1: [C-]#Cc1cc(NN)ns1, 353
- C#Cc1cc([N]N)ns1: C#Cc1cc([N-]N)ns1, 146
- C#Cc1cc(N[NH])ns1: C#Cc1cc(N[NH-])ns1, 86
- C#Cc1cc([O])c(Cl)c(CNN)n1: C#Cc1cc([O-])c(Cl)c(CNN)n1, 344
- C#Cc1cc(O)c(Cl)c(C[N]N)n1: C#Cc1cc(O)c(Cl)c(C[N-]N)n1, 58
- C#Cc1cc(O)c(Cl)c(CN[NH])n1: C#Cc1cc(O)c(Cl)c(CN[NH-])n1, 26